Calculated positions (Å) and forces (eV/Å, ±0.009), one bond to hydrogen stretched or pressed. Atoms in the order of the SMILES, hydrogens last

| molecule | bond | relaxed length (Å) | length (Å) | force on H, away from its neighbour (eV/Å) | energy above the relaxed shape (eV) |
| --- | --- | --- | --- | --- | --- |
| CC#CC(=O)CCC(=O)c1ccc(C#N)cc1 | C1–H19 | 1.088 | 1.306 | -3.977 | 0.532 |

CC#CC(=O)CCC(=O)c1ccc(C#N)cc1

Positions:
C1 5.837 1.660 2.015
C2 4.651 1.105 1.378
C3 3.670 0.622 0.863
C4 2.482 0.090 0.224
O5 2.114 -1.051 0.400
C6 1.754 1.044 -0.697
C7 0.426 0.475 -1.150
C8 -0.564 0.405 -0.007
O9 -0.327 0.929 1.061
C10 -1.864 -0.306 -0.226
C11 -2.227 -0.824 -1.469
C12 -3.450 -1.460 -1.633
C13 -4.311 -1.584 -0.542
C14 -5.577 -2.240 -0.708
N15 -6.599 -2.768 -0.843
C16 -3.952 -1.072 0.708
C17 -2.734 -0.435 0.858
H18 5.966 1.242 3.011
H19 5.743 2.959 2.116
H20 6.723 1.424 1.429
H21 1.624 1.991 -0.173
H22 2.409 1.237 -1.549
H23 0.562 -0.525 -1.562
H24 -0.007 1.095 -1.938
H25 -1.565 -0.733 -2.316
H26 -3.739 -1.860 -2.593
H27 -4.628 -1.177 1.542
H28 -2.432 -0.027 1.812

Forces:
C1 -0.348 3.362 0.212
C2 0.095 0.217 0.075
C3 -0.016 -0.012 -0.016
C4 0.027 0.053 -0.013
O5 -0.019 -0.061 0.013
C6 0.003 0.023 0.012
C7 0.014 -0.026 0.004
C8 -0.012 -0.006 0.025
O9 -0.004 -0.002 -0.009
C10 0.026 0.022 -0.008
C11 -0.023 -0.001 0.023
C12 0.003 -0.009 0.004
C13 -0.027 -0.011 -0.011
C14 0.047 0.021 0.003
N15 -0.027 -0.014 -0.002
C16 -0.021 -0.008 -0.015
C17 0.033 0.018 0.025
H18 -0.031 0.192 0.036
H19 0.300 -3.954 -0.305
H20 -0.006 0.200 -0.010
H21 0.002 -0.009 -0.005
H22 -0.005 -0.003 0.005
H23 -0.006 0.003 0.001
H24 -0.009 0.015 -0.020
H25 0.016 0.000 -0.023
H26 -0.003 0.003 0.007
H27 -0.004 -0.004 0.006
H28 -0.005 -0.005 -0.016